Calculated torsional profiles (isolated molecules, the rest relaxed at each angle, atoms numbered as in the SMILES, hydrogens last, ±0.1 kcal/mol)

CC(C)(C)/C=C/c1ccccc1

{"c1_c2_c5_c6_angle_degrees": -150, "energy_kcal_per_mol": 1.0}
{"c1_c2_c5_c6_angle_degrees": -120, "energy_kcal_per_mol": 0.0}
{"c1_c2_c5_c6_angle_degrees": -90, "energy_kcal_per_mol": 1.1}
{"c1_c2_c5_c6_angle_degrees": -60, "energy_kcal_per_mol": 2.0}
{"c1_c2_c5_c6_angle_degrees": -30, "energy_kcal_per_mol": 1.0}
{"c1_c2_c5_c6_angle_degrees": 0, "energy_kcal_per_mol": 0.0}
{"c1_c2_c5_c6_angle_degrees": 30, "energy_kcal_per_mol": 1.0}
{"c1_c2_c5_c6_angle_degrees": 60, "energy_kcal_per_mol": 2.0}
{"c1_c2_c5_c6_angle_degrees": 90, "energy_kcal_per_mol": 1.1}
{"c1_c2_c5_c6_angle_degrees": 120, "energy_kcal_per_mol": 0.0}
{"c1_c2_c5_c6_angle_degrees": 150, "energy_kcal_per_mol": 1.0}
{"c1_c2_c5_c6_angle_degrees": 180, "energy_kcal_per_mol": 2.0}

O=c1ccoc(-c2ccc(Cl)cc2)c1

{"o5_c6_c7_c8_angle_degrees": -150, "energy_kcal_per_mol": 0.1}
{"o5_c6_c7_c8_angle_degrees": -120, "energy_kcal_per_mol": 1.9}
{"o5_c6_c7_c8_angle_degrees": -90, "energy_kcal_per_mol": 3.4}
{"o5_c6_c7_c8_angle_degrees": -60, "energy_kcal_per_mol": 1.8}
{"o5_c6_c7_c8_angle_degrees": -30, "energy_kcal_per_mol": 0.1}
{"o5_c6_c7_c8_angle_degrees": 0, "energy_kcal_per_mol": 0.1}
{"o5_c6_c7_c8_angle_degrees": 30, "energy_kcal_per_mol": 0.1}
{"o5_c6_c7_c8_angle_degrees": 60, "energy_kcal_per_mol": 1.8}
{"o5_c6_c7_c8_angle_degrees": 90, "energy_kcal_per_mol": 3.4}
{"o5_c6_c7_c8_angle_degrees": 120, "energy_kcal_per_mol": 1.9}
{"o5_c6_c7_c8_angle_degrees": 150, "energy_kcal_per_mol": 0.1}
{"o5_c6_c7_c8_angle_degrees": 180, "energy_kcal_per_mol": 0.1}

CC[C@@H]1C=C([Si](C)(C)C)C1

{"c4_c5_si6_c7_angle_degrees": -150, "energy_kcal_per_mol": 0.5}
{"c4_c5_si6_c7_angle_degrees": -120, "energy_kcal_per_mol": 0.0}
{"c4_c5_si6_c7_angle_degrees": -90, "energy_kcal_per_mol": 0.5}
{"c4_c5_si6_c7_angle_degrees": -60, "energy_kcal_per_mol": 1.1}
{"c4_c5_si6_c7_angle_degrees": -30, "energy_kcal_per_mol": 0.5}
{"c4_c5_si6_c7_angle_degrees": 0, "energy_kcal_per_mol": 0.0}
{"c4_c5_si6_c7_angle_degrees": 30, "energy_kcal_per_mol": 0.5}
{"c4_c5_si6_c7_angle_degrees": 60, "energy_kcal_per_mol": 1.1}
{"c4_c5_si6_c7_angle_degrees": 90, "energy_kcal_per_mol": 0.5}
{"c4_c5_si6_c7_angle_degrees": 120, "energy_kcal_per_mol": 0.0}
{"c4_c5_si6_c7_angle_degrees": 150, "energy_kcal_per_mol": 0.5}
{"c4_c5_si6_c7_angle_degrees": 180, "energy_kcal_per_mol": 1.1}

C=C/C=C(/C#N)C=O

{"c1_c2_c3_c4_angle_degrees": -150, "energy_kcal_per_mol": 1.6}
{"c1_c2_c3_c4_angle_degrees": -120, "energy_kcal_per_mol": 5.6}
{"c1_c2_c3_c4_angle_degrees": -90, "energy_kcal_per_mol": 8.2}
{"c1_c2_c3_c4_angle_degrees": -60, "energy_kcal_per_mol": 6.8}
{"c1_c2_c3_c4_angle_degrees": -30, "energy_kcal_per_mol": 5.7}
{"c1_c2_c3_c4_angle_degrees": 0, "energy_kcal_per_mol": 5.8}
{"c1_c2_c3_c4_angle_degrees": 30, "energy_kcal_per_mol": 5.7}
{"c1_c2_c3_c4_angle_degrees": 60, "energy_kcal_per_mol": 6.8}
{"c1_c2_c3_c4_angle_degrees": 90, "energy_kcal_per_mol": 8.2}
{"c1_c2_c3_c4_angle_degrees": 120, "energy_kcal_per_mol": 5.6}
{"c1_c2_c3_c4_angle_degrees": 150, "energy_kcal_per_mol": 1.6}
{"c1_c2_c3_c4_angle_degrees": 180, "energy_kcal_per_mol": 0.0}